Isomers of C6H7N3O6S, calculated (gas phase, 298.15 K, ±0.3 kcal/mol)

isomer	ΔH relative to the lowest isomer listed (kcal/mol)
CO[C@H](C=O)S(=O)(=O)c1onnc1/C=N/O	0.0
CO[C@H](C=O)S(=O)(=O)c1onnc1/C=N\O	1.5